**Isomers of C6H13NOSi, computed (gas phase, 298.15 K, ±0.19 kcal/mol)**

isomer	relative enthalpy (kcal/mol)
C=C[C@H]([SiH3])N/C=C\OC	0.0
C=C[C@H]([SiH3])N/C=C/OC	3.5